# Electron affinities of radicals, computed (isolated molecules, 298.15 K, from a machine-learned potential, ±0.5 kcal/mol)

radical: anion | electron affinity (kcal/mol)
- [NH]C(=O)CC(=O)OCBr: [NH-]C(=O)CC(=O)OCBr | 78.1
- NC(=O)[CH]C(=O)OCBr: NC(=O)[CH-]C(=O)OCBr | 72.9
- COC(=O)c1ccncc1[S]: COC(=O)c1ccncc1[S-] | 65.9
- [C]#CCNC(=O)c1cccc(Br)c1: [C-]#CCNC(=O)c1cccc(Br)c1 | 81.0
- C#CC[N]C(=O)c1cccc(Br)c1: C#CC[N-]C(=O)c1cccc(Br)c1 | 78.5
- CC[N]C(=O)NC: CC[N-]C(=O)NC | 53.0
- CCNC(=O)[N]C: CCNC(=O)[N-]C | 52.4
- CC(=O)[N]CNC(=O)OCNC(C)=O: CC(=O)[N-]CNC(=O)OCNC(C)=O | 77.1
- CC(=O)NC[N]C(=O)OCNC(C)=O: CC(=O)NC[N-]C(=O)OCNC(C)=O | 80.9
- CC(=O)[N]COC(=O)NCNC(C)=O: CC(=O)[N-]COC(=O)NCNC(C)=O | 72.1
- [CH2]C(=O)CN=CCC(=O)O: [CH2-]C(=O)CN=CCC(=O)O | 67.5
- CC(=O)[CH]N=CCC(=O)O: CC(=O)[CH-]N=CCC(=O)O | 61.2
- CC(=O)CN=C[CH]C(=O)O: CC(=O)CN=C[CH-]C(=O)O | 66.6
- CC(=O)CN=CCC([O])=O: CC(=O)CN=CCC(=O)[O-] | 92.0
- [CH2]C(=O)OCC[N+](C)(C)[O-]: [CH2-]C(=O)OCC[N+](C)(C)[O-] | 49.3
- [CH2]C(=O)c1ccc(F)nc1: [CH2-]C(=O)c1ccc(F)nc1 | 55.3
- [C]#CC=COCc1ccc(C#N)cc1: [C-]#CC=COCc1ccc(C#N)cc1 | 75.9
- COCC#C[CH]C(=O)O: COCC#C[CH-]C(=O)O | 51.1
- COCC#CCC([O])=O: COCC#CCC(=O)[O-] | 86.7